**Conformers, calculated (isolated molecules, atoms numbered as in the SMILES, hydrogens last, from a machine-learned potential, ±0.4 kJ/mol)**

N#Cc1cn[nH]c1S(N)(=O)=O:

conformer: shape | relative energy (kJ/mol)
1: N6-C7-S8-N9 -132°; C7-S8-N9-H14 -72° | 0.00
2: N6-C7-S8-N9 -127°; C7-S8-N9-H14 108° | 2.77
3: N6-C7-S8-N9 0°; C7-S8-N9-H14 117° | 15.05

FC(F)(F)c1ccc(C2CC2)c(C2CC2)c1:

1: F1-C2-C5-C6 15°; C7-C8-C9-C10 -25°; C8-C12-C13-C14 155° | 0.00
2: F1-C2-C5-C6 90°; C7-C8-C9-C10 -33°; C8-C12-C13-C14 72° | 0.23
3: F1-C2-C5-C6 168°; C7-C8-C9-C10 99°; C8-C12-C13-C14 -81° | 0.49
4: F1-C2-C5-C6 30°; C7-C8-C9-C10 -1°; C8-C12-C13-C14 71° | 2.23
5: F1-C2-C5-C6 -138°; C7-C8-C9-C10 36°; C8-C12-C13-C14 104° | 2.25

C=C[C@@H](Cl)OC/C=C/OC:

1: C1-C2-C3-Cl4 -125°; C2-C3-O5-C6 172°; C3-O5-C6-C7 -63°; O5-C6-C7-C8 113°; C7-C8-O9-C10 0° | 0.00
2: C1-C2-C3-Cl4 111°; C2-C3-O5-C6 172°; C3-O5-C6-C7 -171°; O5-C6-C7-C8 -112°; C7-C8-O9-C10 -1° | 4.65
3: C1-C2-C3-Cl4 -126°; C2-C3-O5-C6 168°; C3-O5-C6-C7 176°; O5-C6-C7-C8 113°; C7-C8-O9-C10 1° | 4.67
4: C1-C2-C3-Cl4 111°; C2-C3-O5-C6 170°; C3-O5-C6-C7 176°; O5-C6-C7-C8 114°; C7-C8-O9-C10 2° | 5.43
5: C1-C2-C3-Cl4 -127°; C2-C3-O5-C6 167°; C3-O5-C6-C7 179°; O5-C6-C7-C8 -7°; C7-C8-O9-C10 0° | 10.84

C=C[C@@H](Cl)OC/C=C\OC:

1: C1-C2-C3-Cl4 -126°; C2-C3-O5-C6 167°; C3-O5-C6-C7 -71°; O5-C6-C7-C8 110°; C7-C8-O9-C10 -176° | 0.00
2: C1-C2-C3-Cl4 -126°; C2-C3-O5-C6 167°; C3-O5-C6-C7 -71°; O5-C6-C7-C8 109°; C7-C8-O9-C10 175° | 0.03
3: C1-C2-C3-Cl4 111°; C2-C3-O5-C6 167°; C3-O5-C6-C7 -71°; O5-C6-C7-C8 109°; C7-C8-O9-C10 174° | 0.32
4: C1-C2-C3-Cl4 -127°; C2-C3-O5-C6 168°; C3-O5-C6-C7 -177°; O5-C6-C7-C8 123°; C7-C8-O9-C10 -168° | 3.15
5: C1-C2-C3-Cl4 110°; C2-C3-O5-C6 170°; C3-O5-C6-C7 -177°; O5-C6-C7-C8 124°; C7-C8-O9-C10 -167° | 3.81

CC(=O)c1cccc(/C=C\P(C)C)c1:

1: C1-C2-C4-C5 177°; C7-C8-C9-C10 148°; C9-C10-P11-C12 -160° | 0.00
2: C1-C2-C4-C5 0°; C7-C8-C9-C10 -29°; C9-C10-P11-C12 -60° | 2.73
3: C1-C2-C4-C5 0°; C7-C8-C9-C10 31°; C9-C10-P11-C12 58° | 2.80
4: C1-C2-C4-C5 179°; C7-C8-C9-C10 33°; C9-C10-P11-C12 58° | 3.22
5: C1-C2-C4-C5 -3°; C7-C8-C9-C10 35°; C9-C10-P11-C12 139° | 4.98

O=CC/C=C/C(=O)CCO:

1: O1-C2-C3-C4 -4°; C2-C3-C4-C5 -129°; C4-C5-C6-O7 178°; C5-C6-C8-C9 -175°; C6-C8-C9-O10 -64°; hydrogen bond O10-H···O7 2.14 Å | 0.00
2: O1-C2-C3-C4 111°; C2-C3-C4-C5 111°; C4-C5-C6-O7 180°; C5-C6-C8-C9 -177°; C6-C8-C9-O10 -64°; hydrogen bond O10-H···O7 2.16 Å | 3.84
3: O1-C2-C3-C4 -1°; C2-C3-C4-C5 124°; C4-C5-C6-O7 -7°; C5-C6-C8-C9 -178°; C6-C8-C9-O10 -63°; hydrogen bond O10-H···O7 2.17 Å | 3.86
4: O1-C2-C3-C4 -128°; C2-C3-C4-C5 118°; C4-C5-C6-O7 -2°; C5-C6-C8-C9 -177°; C6-C8-C9-O10 -63°; hydrogen bond O10-H···O7 2.16 Å | 4.28
5: O1-C2-C3-C4 118°; C2-C3-C4-C5 110°; C4-C5-C6-O7 4°; C5-C6-C8-C9 178°; C6-C8-C9-O10 63°; hydrogen bond O10-H···O7 2.18 Å | 5.29